**Reaction enthalpies from bond strengths, computed (isolated molecules, 298.15 K, bond dissociation enthalpies in kcal/mol, machine-learned potential, ±0.5 kcal/mol)**

NC1=CC(=O)OC1=O + hydrogen fluoride, F -> O=C1C=C(F)C(=O)O1 + ammonia, N; broken C-N in NC1=CC(=O)OC1=O 118.5, F-H in hydrogen fluoride, F 136.3; formed C-F in O=C1C=C(F)C(=O)O1 127.4, N-H in ammonia, N 107.2; ΔH 254.8 - 234.6 = 20.2 kcal/mol